Computed geometry of CC[C@@H](CCc1c[nH]c(Oc2ccccn2)n1)c1ccccc1, C19H21N3O (isolated molecules, Å, at the energy minimum):

44
C19H21N3O
H 2.527 -0.295 -2.828
C -2.045 0.881 4.511
H -1.905 -0.028 -3.798
O -1.800 1.207 2.230
C -0.118 -0.884 -3.016
H -0.802 -1.546 -0.452
H -0.243 1.843 -3.058
C 0.763 -0.919 -1.788
H 3.972 -0.334 -0.827
C -1.361 -0.003 -2.851
H 0.655 2.244 1.734
C 0.300 2.152 -0.411
H 0.633 -1.591 1.541
C -0.234 1.438 5.974
C -1.228 1.304 3.454
C -0.532 -2.299 -3.436
H 3.027 -0.972 1.372
H 1.487 2.210 4.954
C -1.161 1.490 1.064
C 2.112 -0.584 -1.870
H -1.203 -2.221 -4.295
N 0.060 2.051 0.946
H -1.959 2.054 -2.747
H -1.114 -2.748 -2.626
C -0.810 1.650 -1.024
C 2.399 -0.962 0.492
C -1.085 1.457 -2.477
N -0.002 1.766 3.607
C 0.248 -1.298 -0.545
H 1.309 -3.322 -2.928
H 0.311 -4.182 -4.099
H 1.231 2.523 -0.798
C 2.928 -0.602 -0.741
C -1.532 0.953 5.786
N -1.735 1.240 -0.078
H 0.483 -0.460 -3.830
H -2.027 -0.432 -2.098
H -3.038 0.516 4.299
C 1.054 -1.313 0.585
H 1.233 -2.765 -4.596
C 0.480 1.827 4.862
H -2.129 0.638 6.630
C 0.647 -3.196 -3.783
H 0.205 1.511 6.957

Rotational constants (GHz): 0.540, 0.150, 0.138